Calculated isomers (gas phase, 298.15 K):

C15H16N6 (±0.04 eV)

isomer                                 enthalpy above the lowest of these (eV)
C[C@@H](c1c[nH]nn1)c1ccccc1NCc1ccncn1  0.000
CC(C)c1nnncc1CNc1cccc2ccnnc12          1.586

C18H23FN2O3 (±0.015 eV)

isomer                                                        enthalpy above the lowest of these (eV)
CO[C@@H]1CC[C@@H]2NC[C@H](F)[C@H]2[C@H](Oc2cccc3ocnc23)CC1    0.000
CO[C@@H]1CC[C@H]2NC[C@@H](F)[C@H]2[C@H](Oc2cccc3ocnc23)CC1    0.074
CO[C@@H]1CC[C@@H]2NC[C@@H](F)[C@@H]2[C@H](Oc2cccc3ocnc23)CC1  0.121
CO[C@@H]1CC[C@@H]2NC[C@H](F)[C@@H]2[C@H](Oc2cccc3ocnc23)CC1   0.167